**Electron affinities of radicals, calculated (gas phase, 298.15 K, from a machine-learned potential, ±2 kJ/mol)**

radical                anion                  electron affinity (kJ/mol)
Fc1cccc2c1[N]C(Br)=C2  Fc1cccc2cc(Br)[n-]c12  290.3